Vibrations (computed, isolated molecules, harmonic):

**C[Si](C)(C)[C@H]1CCO[C@@H]1N, C7H17NOSi**

Vibrational wavenumbers, cm⁻¹: 8, 46, 112, 120, 141, 152, 169, 185, 188, 204, 232, 255, 314, 346, 389, 483, 527, 630, 651, 677, 699, 704, 742, 764, 802, 831, 862, 864, 877, 885, 942, 954, 972, 1043, 1078, 1091, 1150, 1172, 1208, 1253, 1273, 1288, 1290, 1296, 1312, 1346, 1365, 1389, 1447, 1456, 1460, 1461, 1469, 1472, 1477, 1493, 1531, 1667, 2990, 2997, 3024, 3027, 3029, 3042, 3046, 3100, 3106, 3107, 3108, 3110, 3111, 3112, 3122, 3501, 3590
Zero-point energy: 618 kJ/mol
Entropy at 298.15 K (vibrations below 60 cm^-1 counted as 60): 476.2 J/(mol K)
Rotational constants (GHz): 1.625, 0.807, 0.676

**CO/C(=C/c1ccc(F)cc1)C1CC1, C12H13FO**

Vibrational wavenumbers, cm⁻¹: 36, 54, 64, 119, 128, 181, 205, 258, 267, 283, 323, 390, 424, 434, 444, 522, 568, 587, 635, 645, 712, 745, 797, 803, 818, 830, 844, 856, 896, 922, 949, 961, 980, 1022, 1034, 1057, 1085, 1111, 1142, 1152, 1177, 1183, 1211, 1212, 1221, 1233, 1263, 1289, 1311, 1327, 1343, 1431, 1454, 1466, 1481, 1503, 1507, 1519, 1551, 1633, 1656, 1693, 3023, 3091, 3148, 3155, 3160, 3182, 3192, 3194, 3210, 3213, 3214, 3240, 3259
Zero-point energy: 582 kJ/mol
Entropy at 298.15 K (vibrations below 60 cm^-1 counted as 60): 471.9 J/(mol K)
Rotational constants (GHz): 1.416, 0.342, 0.293

**COC(=O)c1cc(C)ccc1CP(C)C, C12H17O2P**

Vibrational wavenumbers, cm⁻¹: 34, 37, 51, 62, 84, 113, 143, 161, 170, 192, 213, 236, 248, 267, 289, 302, 335, 349, 376, 393, 439, 476, 515, 566, 648, 689, 704, 722, 736, 769, 780, 809, 817, 836, 847, 913, 918, 924, 928, 970, 984, 1010, 1029, 1066, 1109, 1150, 1184, 1185, 1216, 1226, 1240, 1249, 1304, 1312, 1321, 1328, 1341, 1419, 1433, 1460, 1464, 1472, 1478, 1479, 1486, 1496, 1497, 1503, 1507, 1537, 1615, 1660, 1773, 3023, 3025, 3039, 3056, 3063, 3106, 3109, 3113, 3119, 3128, 3129, 3144, 3146, 3167, 3176, 3184, 3200
Zero-point energy: 697 kJ/mol
Entropy at 298.15 K (vibrations below 60 cm^-1 counted as 60): 548.1 J/(mol K)
Rotational constants (GHz): 0.582, 0.497, 0.311

**COC(=O)/C=C/OCc1cccs1, C9H10O3S**

Vibrational wavenumbers, cm⁻¹: 24, 32, 60, 80, 105, 128, 156, 189, 224, 293, 316, 350, 354, 447, 501, 530, 577, 646, 717, 719, 751, 761, 785, 838, 846, 875, 917, 968, 983, 998, 1020, 1062, 1066, 1101, 1182, 1186, 1218, 1224, 1246, 1266, 1294, 1342, 1370, 1388, 1414, 1479, 1484, 1496, 1509, 1511, 1588, 1681, 1775, 3024, 3065, 3075, 3146, 3177, 3210, 3213, 3227, 3238, 3255
Zero-point energy: 465 kJ/mol
Entropy at 298.15 K (vibrations below 60 cm^-1 counted as 60): 482.3 J/(mol K)
Rotational constants (GHz): 2.834, 0.218, 0.210

**COC(=O)/C=C\OCc1cccs1, C9H10O3S**

Vibrational wavenumbers, cm⁻¹: 24, 46, 63, 90, 140, 150, 170, 179, 218, 302, 336, 370, 396, 466, 491, 572, 609, 660, 685, 714, 733, 766, 802, 833, 849, 873, 884, 920, 954, 984, 1025, 1046, 1064, 1099, 1145, 1184, 1205, 1216, 1235, 1255, 1309, 1357, 1390, 1415, 1458, 1481, 1485, 1496, 1507, 1508, 1580, 1684, 1760, 3062, 3089, 3142, 3153, 3177, 3180, 3209, 3212, 3226, 3254
Zero-point energy: 466 kJ/mol
Entropy at 298.15 K (vibrations below 60 cm^-1 counted as 60): 472.4 J/(mol K)
Rotational constants (GHz): 1.046, 0.556, 0.433

**Fc1ccc2cccc(S)c2c1, C10H7FS**

Vibrational wavenumbers, cm⁻¹: 95, 149, 172, 201, 220, 321, 347, 380, 422, 460, 486, 518, 525, 548, 654, 685, 720, 759, 784, 840, 844, 888, 918, 924, 947, 972, 990, 1014, 1079, 1144, 1161, 1183, 1230, 1254, 1278, 1347, 1395, 1406, 1476, 1483, 1551, 1619, 1638, 1676, 2686, 3181, 3187, 3194, 3209, 3217, 3221
Zero-point energy: 362 kJ/mol
Entropy at 298.15 K (vibrations below 60 cm^-1 counted as 60): 401.4 J/(mol K)
Rotational constants (GHz): 1.214, 0.711, 0.449